Heats of reaction, calculated (gas phase, 298.15 K, machine-learned potential, ±0.6 kcal/mol)

reaction: reaction enthalpy (kcal/mol) | ΔG (kcal/mol)
N (ammonia) + O=C(O)n1nncc1F = NC(=O)n1nncc1F + O (water): -6.1 | -6.7
NC(Cl)(C=O)c1ccoc1 + Cl (hydrogen chloride) = NC(C=O)c1ccoc1 + ClCl (chlorine): 34.5 | 33.5
NC(CO)c1nnno1 = NC(C=O)c1nnno1 + [H][H] (hydrogen): 22.7 | 13.5
C=C(N)C1CC1 + O (water) = NC(CO)C1CC1: -5.2 | 6.2
NC(F)(Cl)Sc1nnon1 + Cl (hydrogen chloride) = NC(F)Sc1nnon1 + ClCl (chlorine): 25.9 | 24.8
Cc1c[nH]nn1 + NCO = NC(O)c1c[nH]nn1 + C (methane): -6.9 | -4.1
NC(O)c1nncnc1Cl + Cl (hydrogen chloride) = NC(O)c1cncnn1 + ClCl (chlorine): 28.7 | 28.1
NC(S)Cc1cnc(Cl)s1 + Cl (hydrogen chloride) = NC(S)Cc1cncs1 + ClCl (chlorine): 27.6 | 27.0